Computed bond dissociation enthalpy by substituent (isolated molecules, 298.15 K, from a machine-learned potential, ±1.9 kJ/mol)

substituent	molecule	product	bond dissociation enthalpy (kJ/mol)
mercapto	CS(=O)(=O)C(S)c1ccccc1	CS(=O)(=O)C(S)c1cc[c]cc1 + [H]	473
acetamido	CC(=O)NC(c1ccccc1)S(C)(=O)=O	CC(=O)NC(c1cc[c]cc1)S(C)(=O)=O + [H]	473
benzyl	CS(=O)(=O)C(Cc1ccccc1)c1ccccc1	CS(=O)(=O)C(Cc1ccccc1)c1cc[c]cc1 + [H]	473
H	CS(=O)(=O)Cc1ccccc1	CS(=O)(=O)Cc1cc[c]cc1 + [H]	473
2-hydroxyethyl	CS(=O)(=O)C(CCO)c1ccccc1	CS(=O)(=O)C(CCO)c1cc[c]cc1 + [H]	473

substituent	molecule	product	bond dissociation enthalpy (kJ/mol)
amino	CC(=O)CCC(N)=S	[CH2]CC(C)=O + N[C]=S	368
acetamido	CC(=O)CCC(=S)NC(C)=O	[CH2]CC(C)=O + CC(=O)N[C]=S	353
hydroxy	CC(=O)CCC(O)=S	[CH2]CC(C)=O + O[C]=S	390
ethyl	CCC(=S)CCC(C)=O	CC[C]=S + [CH2]CC(C)=O	358
vinyl	C=CC(=S)CCC(C)=O	C=C[C]=S + [CH2]CC(C)=O	338

substituent	molecule	product	bond dissociation enthalpy (kJ/mol)
hydroxy	O=C(CO)C[SiH3]	O=[C]C[SiH3] + [CH2]O	345
4-fluorophenyl	O=C(C[SiH3])Cc1ccc(F)cc1	O=[C]C[SiH3] + [CH2]c1ccc(F)cc1	301
4-nitrophenyl	O=C(C[SiH3])Cc1ccc([N+](=O)[O-])cc1	O=[C]C[SiH3] + [CH2]c1ccc([N+](=O)[O-])cc1	295
oxiranyl	O=C(C[SiH3])CC1CO1	O=[C]C[SiH3] + [CH2]C1CO1	339
4-methylphenyl	Cc1ccc(CC(=O)C[SiH3])cc1	[CH2]c1ccc(C)cc1 + O=[C]C[SiH3]	301